**Calculated effects of one substituent (isolated molecules, 298.15 K, ±3 kJ/mol)**

Bond dissociation enthalpy

substituent: molecule; product; bond dissociation enthalpy (kJ/mol)
- amino: NCOC(=O)NCC(F)(F)F; NCO[C]=O + [NH]CC(F)(F)F; 423
- methoxy: COCOC(=O)NCC(F)(F)F; COCO[C]=O + [NH]CC(F)(F)F; 427
- aminomethyl: NCCOC(=O)NCC(F)(F)F; NCCO[C]=O + [NH]CC(F)(F)F; 427
- ethyl: CCCOC(=O)NCC(F)(F)F; CCCO[C]=O + [NH]CC(F)(F)F; 427
- methyl: CCOC(=O)NCC(F)(F)F; CCO[C]=O + [NH]CC(F)(F)F; 427
- phenyl: O=C(NCC(F)(F)F)OCc1ccccc1; O=[C]OCc1ccccc1 + [NH]CC(F)(F)F; 428
- cyclopropyl: O=C(NCC(F)(F)F)OCC1CC1; O=[C]OCC1CC1 + [NH]CC(F)(F)F; 428
- H: COC(=O)NCC(F)(F)F; CO[C]=O + [NH]CC(F)(F)F; 428
- vinyl: C=CCOC(=O)NCC(F)(F)F; C=CCO[C]=O + [NH]CC(F)(F)F; 428
- ethynyl: C#CCOC(=O)NCC(F)(F)F; C#CCO[C]=O + [NH]CC(F)(F)F; 430
- benzyl: O=C(NCC(F)(F)F)OCCc1ccccc1; O=[C]OCCc1ccccc1 + [NH]CC(F)(F)F; 431
- carbamoyl: NC(=O)COC(=O)NCC(F)(F)F; NC(=O)CO[C]=O + [NH]CC(F)(F)F; 431
- fluoro: O=C(NCC(F)(F)F)OCF; O=[C]OCF + [NH]CC(F)(F)F; 431
- hydroxy: O=C(NCC(F)(F)F)OCO; O=[C]OCO + [NH]CC(F)(F)F; 435
- trifluoromethyl: O=C(NCC(F)(F)F)OCC(F)(F)F; O=[C]OCC(F)(F)F + [NH]CC(F)(F)F; 435
- acetyl: CC(=O)COC(=O)NCC(F)(F)F; CC(=O)CO[C]=O + [NH]CC(F)(F)F; 436
- formyl: O=CCOC(=O)NCC(F)(F)F; O=[C]OCC=O + [NH]CC(F)(F)F; 436
- cyano: N#CCOC(=O)NCC(F)(F)F; N#CCO[C]=O + [NH]CC(F)(F)F; 436
- methylsulfonyl: CS(=O)(=O)COC(=O)NCC(F)(F)F; CS(=O)(=O)CO[C]=O + [NH]CC(F)(F)F; 437
- nitro: O=C(NCC(F)(F)F)OC[N+](=O)[O-]; O=[C]OC[N+](=O)[O-] + [NH]CC(F)(F)F; 445

Proton affinity

substituent: molecule; product; proton affinity (kJ/mol)
- cyano: N#Cc1ccc2ccc(Cl)nc2c1; N#Cc1ccc2ccc(Cl)[nH+]c2c1; 888
- trifluoromethyl: FC(F)(F)c1ccc2ccc(Cl)nc2c1; FC(F)(F)c1ccc2ccc(Cl)[nH+]c2c1; 899
- methylsulfonyl: CS(=O)(=O)c1ccc2ccc(Cl)nc2c1; CS(=O)(=O)c1ccc2ccc(Cl)[nH+]c2c1; 900
- formyl: O=Cc1ccc2ccc(Cl)nc2c1; O=Cc1ccc2ccc(Cl)[nH+]c2c1; 904
- carboxy: O=C(O)c1ccc2ccc(Cl)nc2c1; O=C(O)c1ccc2ccc(Cl)[nH+]c2c1; 912
- chloro: Clc1ccc2ccc(Cl)nc2c1; Clc1ccc2ccc(Cl)[nH+]c2c1; 914
- bromo: Clc1ccc2ccc(Br)cc2n1; Clc1ccc2ccc(Br)cc2[nH+]1; 914
- methoxycarbonyl: COC(=O)c1ccc2ccc(Cl)nc2c1; COC(=O)c1ccc2ccc(Cl)[nH+]c2c1; 920
- ethynyl: C#Cc1ccc2ccc(Cl)nc2c1; C#Cc1ccc2ccc(Cl)[nH+]c2c1; 923
- hydroxy: Oc1ccc2ccc(Cl)nc2c1; Oc1ccc2ccc(Cl)[nH+]c2c1; 933
- vinyl: C=Cc1ccc2ccc(Cl)nc2c1; C=Cc1ccc2ccc(Cl)[nH+]c2c1; 934
- acetoxy: CC(=O)Oc1ccc2ccc(Cl)nc2c1; CC(=O)Oc1ccc2ccc(Cl)[nH+]c2c1; 934
- methyl: Cc1ccc2ccc(Cl)nc2c1; Cc1ccc2ccc(Cl)[nH+]c2c1; 936
- methylthio: CSc1ccc2ccc(Cl)nc2c1; CSc1ccc2ccc(Cl)[nH+]c2c1; 939
- phenyl: Clc1ccc2ccc(-c3ccccc3)cc2n1; Clc1ccc2ccc(-c3ccccc3)cc2[nH+]1; 939
- isopropyl: CC(C)c1ccc2ccc(Cl)nc2c1; CC(C)c1ccc2ccc(Cl)[nH+]c2c1; 940
- methoxy: COc1ccc2ccc(Cl)nc2c1; COc1ccc2ccc(Cl)[nH+]c2c1; 941
- cyclopropyl: Clc1ccc2ccc(C3CC3)cc2n1; Clc1ccc2ccc(C3CC3)cc2[nH+]1; 944
- benzyl: Clc1ccc2ccc(Cc3ccccc3)cc2n1; Clc1ccc2ccc(Cc3ccccc3)cc2[nH+]1; 944
- acetamido: CC(=O)Nc1ccc2ccc(Cl)nc2c1; CC(=O)Nc1ccc2ccc(Cl)[nH+]c2c1; 952